# Conformers (computed, isolated molecules, atoms numbered as in the SMILES, hydrogens last, ±0.1 kcal/mol)

## COCC(=O)CC(F)F

| conformer | shape | ΔE (kcal/mol) |
| --- | --- | --- |
| 1 | C1-O2-C3-C4 179°; O2-C3-C4-O5 164°; C3-C4-C6-C7 -168°; C4-C6-C7-F8 72° | 0.00 |
| 2 | C1-O2-C3-C4 177°; O2-C3-C4-O5 155°; C3-C4-C6-C7 -54°; C4-C6-C7-F8 -53° | 0.66 |
| 3 | C1-O2-C3-C4 -178°; O2-C3-C4-O5 -158°; C3-C4-C6-C7 113°; C4-C6-C7-F8 -64° | 0.74 |
| 4 | C1-O2-C3-C4 74°; O2-C3-C4-O5 -1°; C3-C4-C6-C7 116°; C4-C6-C7-F8 178° | 0.85 |
| 5 | C1-O2-C3-C4 75°; O2-C3-C4-O5 -2°; C3-C4-C6-C7 -116°; C4-C6-C7-F8 66° | 1.13 |

17
COCC(=O)CC(F)F conformer 1, 0.00 kcal/mol
C -0.6889 -2.7989 -0.1093
O -0.3960 -1.4327 -0.3138
C -0.6729 -0.6708 0.8313
C -0.3288 0.7836 0.5910
O -0.7570 1.6355 1.3344
C 0.5577 1.1018 -0.5884
C 1.0542 2.5200 -0.5501
F 1.9890 2.6508 0.4266
F 1.6681 2.8147 -1.7289
H -0.0786 -3.2128 0.6983
H -0.4635 -3.3184 -1.0349
H -1.7445 -2.9399 0.1379
H -0.0774 -1.0118 1.6887
H -1.7283 -0.7283 1.1145
H 1.4040 0.4165 -0.6231
H -0.0138 0.9325 -1.5021
H 0.2768 3.2580 -0.3722

17
COCC(=O)CC(F)F conformer 2, 0.66 kcal/mol
C 0.8507 0.3841 2.3126
O 0.7897 0.2441 0.9076
C 0.3006 -1.0222 0.5383
C 0.1841 -1.1144 -0.9698
O 0.2222 -2.1924 -1.5122
C -0.0038 0.1667 -1.7533
C -1.1792 0.9795 -1.2714
F -2.2972 0.2003 -1.2460
F -1.4166 1.9899 -2.1455
H -0.1446 0.2917 2.7563
H 1.5046 -0.3725 2.7528
H 1.2503 1.3710 2.5215
H -0.7003 -1.1931 0.9583
H 0.9542 -1.8278 0.8829
H 0.8902 0.7822 -1.6531
H -0.1580 -0.0949 -2.7971
H -1.0469 1.4079 -0.2818

17
COCC(=O)CC(F)F conformer 3, 0.74 kcal/mol
C 2.1203 -0.4958 -1.7362
O 1.2847 -0.4871 -0.5980
C -0.0543 -0.7201 -0.9450
C -0.9391 -0.6679 0.2805
O -2.0161 -1.2186 0.2741
C -0.4929 0.1476 1.4776
C -1.4259 1.3193 1.6384
F -1.3140 2.1372 0.5527
F -1.0729 2.0501 2.7240
H 2.0853 -1.4648 -2.2411
H 1.8221 0.2827 -2.4437
H 3.1320 -0.3043 -1.3938
H -0.4206 0.0500 -1.6384
H -0.1894 -1.6956 -1.4210
H -0.5724 -0.4788 2.3644
H 0.5243 0.5119 1.3701
H -2.4711 1.0342 1.7353

17
COCC(=O)CC(F)F conformer 4, 0.85 kcal/mol
C -1.0010 -2.1729 1.1922
O -1.5156 -1.7486 -0.0589
C -1.2095 -0.4239 -0.3409
C 0.2318 -0.1677 -0.7290
O 1.0734 -1.0318 -0.7807
C 0.5812 1.2796 -1.0345
C 1.5838 1.7704 -0.0235
F 1.9367 3.0500 -0.2964
F 1.0099 1.7696 1.2131
H 0.0882 -2.1798 1.1901
H -1.3697 -3.1803 1.3557
H -1.3624 -1.5219 1.9937
H -1.4406 0.2435 0.5030
H -1.8344 -0.1046 -1.1788
H 1.0346 1.3245 -2.0232
H -0.2899 1.9329 -1.0038
H 2.4835 1.1611 0.0222

## 1-tert-butylnaphthalene (CC(C)(C)c1cccc2ccccc12)

| conformer | shape | ΔE (kcal/mol) |
| --- | --- | --- |
| 1 | C1-C2-C5-C6 -118° | 0.00 |
| 2 | C1-C2-C5-C6 -180° | 4.69 |

## C[C@H](C[C@@H](O)C(F)(F)F)[C@]12C[C@H]1[C@H]([Si](C)(C)C)CN2

| conformer | shape | ΔE (kcal/mol) |
| --- | --- | --- |
| 1 | C1-C2-C3-C4 171°; C2-C3-C4-O5 76°; C3-C4-O5-H27 -69°; C3-C4-C6-F7 180°; C1-C2-C10-C11 59°; hydrogen bond O5-H···N19 1.82 Å | 0.00 |
| 2 | C1-C2-C3-C4 -168°; C2-C3-C4-O5 86°; C3-C4-O5-H27 -29°; C3-C4-C6-F7 -176°; C1-C2-C10-C11 -67°; hydrogen bond O5-H···N19 1.82 Å | 3.38 |
| 3 | C1-C2-C3-C4 63°; C2-C3-C4-O5 59°; C3-C4-O5-H27 55°; C3-C4-C6-F7 -63°; C1-C2-C10-C11 -84° | 3.94 |
| 4 | C1-C2-C3-C4 64°; C2-C3-C4-O5 62°; C3-C4-O5-H27 -178°; C3-C4-C6-F7 -55°; C1-C2-C10-C11 -84° | 4.23 |
| 5 | C1-C2-C3-C4 66°; C2-C3-C4-O5 59°; C3-C4-O5-H27 57°; C3-C4-C6-F7 177°; C1-C2-C10-C11 -84° | 5.03 |